**Effects of one substituent, calculated (gas phase, 298.15 K, ±0.7 kcal/mol)**

Deprotonation enthalpy:

substituent,molecule,product,deprotonation enthalpy (kcal/mol)
nitro,NCN1CC([N+](=O)[O-])CC1=O,NCN1C[C-]([N+](=O)[O-])CC1=O,342.4
formyl,NCN1CC(C=O)CC1=O,NCN1C[C-](C=O)CC1=O,352.3
acetyl,CC(=O)C1CC(=O)N(CN)C1,CC(=O)[C-]1CC(=O)N(CN)C1,354.6
carboxy,NCN1CC(C(=O)O)CC1=O,NCN1C[C-](C(=O)O)CC1=O,355.9
methylsulfonyl,CS(=O)(=O)C1CC(=O)N(CN)C1,CS(=O)(=O)[C-]1CC(=O)N(CN)C1,357.4
methoxycarbonyl,COC(=O)C1CC(=O)N(CN)C1,COC(=O)[C-]1CC(=O)N(CN)C1,358.9
cyano,N#CC1CC(=O)N(CN)C1,N#C[C-]1CC(=O)N(CN)C1,362.2
carbamoyl,NCN1CC(C(N)=O)CC1=O,NCN1C[C-](C(N)=O)CC1=O,362.8

Hydration of the carbonyl group with O:

substituent,molecule,product,reaction enthalpy (kcal/mol)
carbamoyl,NC(=O)CC(=O)Cc1ccc(Cl)cc1,NC(=O)CC(O)(O)Cc1ccc(Cl)cc1,-9.6
acetoxy,CC(=O)OCC(=O)Cc1ccc(Cl)cc1,CC(=O)OCC(O)(O)Cc1ccc(Cl)cc1,-9.0
oxiranyl,O=C(Cc1ccc(Cl)cc1)CC1CO1,OC(O)(Cc1ccc(Cl)cc1)CC1CO1,-8.6
hydroxy,O=C(CO)Cc1ccc(Cl)cc1,OCC(O)(O)Cc1ccc(Cl)cc1,-8.5
H,CC(=O)Cc1ccc(Cl)cc1,CC(O)(O)Cc1ccc(Cl)cc1,-7.1
dimethylphosphino,CP(C)CC(=O)Cc1ccc(Cl)cc1,CP(C)CC(O)(O)Cc1ccc(Cl)cc1,-7.0
trimethylsilyl,C[Si](C)(C)CC(=O)Cc1ccc(Cl)cc1,C[Si](C)(C)CC(O)(O)Cc1ccc(Cl)cc1,-3.9